**Isomers, calculated (gas phase, 298.15 K)**

**C18H25NO2 (±4 kJ/mol)**

isomer	ΔH relative to the lowest isomer listed (kJ/mol)
CCOc1nc2c(C)c(O[C@@H](C)CC)ccc2cc1CC	54
CN(c1ccccc1)[C@@H]1CCC[C@@]2(CO)C[C@@H]3CCO[C@]312	219
Cc1ccccc1[C@@H](N)OC(=O)C1C[C@H]2CCCC[C@@H]2C1	0
O=C(C[C@@H](O)c1ccccc1)[C@H]1CCCC[C@@H]2CCN[C@@H]21	93
CC[C@@H]1C[C@@H](COc2ccccc2)[C@@H]2CC[C@@H]2[C@@H]1C(N)=O	123
O=C(NC1CCCCC1)c1ccc2c(c1)COCCCC2	74

**C12H12ClNO (±3 kJ/mol)**

isomer	ΔH relative to the lowest isomer listed (kJ/mol)
CC(=O)CC[C@@H](C#N)c1ccc(Cl)cc1	8
CC#CCN(C=O)Cc1ccc(Cl)cc1	150
CC(=O)CC[C@@H](Cl)c1ccc(C#N)cc1	0
CC#CCC(=O)NCc1ccc(Cl)cc1	105
Cl[C@@H](CCc1ccncc1)c1ccco1	67
N#Cc1ccc(C[C@@H](CCl)CC=O)cc1	28
N#Cc1ccc([C@@H](CC=O)CCCl)cc1	35
N#CC[C@@H](CC=O)Cc1ccc(Cl)cc1	29

**C7H10O (±0.8 kJ/mol)**

isomer	ΔH relative to the lowest isomer listed (kJ/mol)
CC#C[C@@H](O)/C=C\C	10
CC#C[C@@H](O)/C=C/C	0